Distorted molecules: computed positions (Å) and forces (eV/Å, ±0.009); atoms in the order of the SMILES, hydrogens last

COC(C[N+](=O)[O-])(OC)[Si](C)(C)C:

Energy above the relaxed shape: 5.682 eV

atom x y z Fx Fy Fz
C1 1.455 1.337 -1.588 8.351 12.836 1.966
O2 1.225 0.175 -1.521 -3.600 -12.672 0.315
C3 0.182 -0.131 -0.690 -5.111 -2.745 -0.805
C4 -0.185 -1.717 -0.991 5.435 1.632 1.236
N5 -1.226 -2.375 -0.162 -0.565 2.940 -5.101
O6 -0.944 -3.072 0.732 0.350 -1.814 2.722
O7 -2.334 -2.115 -0.661 -0.294 -0.706 1.227
O8 -1.048 0.562 -0.981 0.007 -0.258 -3.553
C9 -1.494 0.295 -2.554 3.609 5.671 2.033
Si10 0.196 0.169 1.108 0.247 1.292 4.546
C11 -1.481 -0.254 2.213 1.778 7.493 -5.955
C12 0.402 2.035 1.476 -0.532 -1.598 0.226
C13 1.695 -0.757 1.826 -2.617 -0.873 -0.252
H14 2.329 1.714 -0.712 -1.938 -0.734 -1.399
H15 0.793 2.120 -1.492 -2.501 1.022 0.182
H16 2.079 1.592 -2.391 0.624 0.157 -1.805
H17 0.864 -2.041 -0.700 -1.434 -0.862 -0.183
H18 -0.221 -1.817 -2.067 -0.962 -0.322 0.093
H19 -2.067 -0.523 -2.595 -1.140 -3.650 -0.235
H20 -0.514 0.507 -3.177 -2.296 -1.126 1.119
H21 -2.199 1.123 -2.714 0.540 0.024 0.108
H22 -1.358 0.164 3.113 0.539 1.254 3.361
H23 -2.294 0.298 1.636 0.908 -0.569 0.839
H24 -1.660 -1.165 2.147 -1.730 -8.215 0.116
H25 -0.275 2.548 0.854 -0.911 0.891 -0.717
H26 0.268 2.354 2.488 -0.791 -0.347 0.842
H27 1.355 2.407 1.315 2.036 0.471 -0.982
H28 2.578 -0.710 1.274 1.672 0.750 -0.471
H29 1.728 -0.633 2.883 0.678 0.747 0.791
H30 1.455 -1.809 1.786 -0.350 -0.688 -0.263

C[Si](C)(C)c1cccc(P(C)(C)=O)c1:

Energy above the relaxed shape: 3.748 eV

atom x y z Fx Fy Fz
C1 0.165 -0.515 4.049 0.206 -8.690 -3.907
Si2 1.002 -0.527 2.349 0.593 -0.458 1.129
C3 2.326 0.839 2.424 -0.758 -2.376 -0.940
C4 1.767 -2.305 2.008 -2.120 0.964 -0.580
C5 -0.210 -0.065 1.018 -1.373 -0.582 -0.405
C6 -1.614 0.033 1.254 1.720 1.057 -2.499
C7 -2.477 0.374 0.222 -0.059 0.336 0.465
C8 -1.923 0.634 -1.074 -7.820 -0.694 0.852
C9 -0.676 0.388 -1.338 3.710 -1.081 0.764
P10 -0.040 0.378 -2.918 4.016 3.325 -3.633
C11 -1.032 -0.663 -3.949 -1.274 2.804 -1.161
C12 -0.508 2.031 -3.632 5.924 0.882 4.873
O13 1.488 0.260 -3.018 -2.894 -0.702 0.434
C14 0.192 0.026 -0.312 2.548 -0.249 1.404
H15 -0.288 0.285 4.257 -3.601 6.328 1.771
H16 -0.704 -1.453 3.961 2.297 2.602 0.445
H17 0.841 -0.814 4.787 0.998 -0.426 1.215
H18 3.033 0.600 3.147 1.293 -0.653 1.541
H19 1.945 1.762 2.698 -0.959 1.849 0.118
H20 2.878 0.856 1.518 0.347 0.457 -1.043
H21 0.996 -3.143 1.929 0.909 1.307 -0.014
H22 2.242 -2.131 1.038 0.271 -0.608 0.135
H23 2.452 -2.561 2.784 0.727 -0.139 0.343
H24 -1.948 0.044 2.216 -1.072 -0.481 2.509
H25 -3.557 0.441 0.524 1.123 0.150 -0.996
H26 -2.756 0.690 -1.868 1.703 0.516 0.887
H27 -2.118 -0.343 -4.019 1.379 -0.834 0.347
H28 -0.582 -0.644 -4.924 0.091 0.635 -0.694
H29 -0.780 -1.589 -3.671 -0.212 -3.987 1.409
H30 0.007 2.946 -2.972 -1.282 -2.538 -1.303
H31 -0.144 2.237 -4.553 1.238 -0.077 -3.014
H32 -1.459 2.188 -3.606 -6.032 0.942 0.201
H33 1.305 -0.168 -0.452 -1.636 0.421 -0.651